# Calculated bonds broken and formed (isolated molecules, 298.15 K, bond dissociation enthalpies in kJ/mol, from a machine-learned potential, ±3 kJ/mol)

O=C(O)c1ccc2cc([N+](=O)[O-])oc2c1 + hydrogen ([H][H]) → O=C(O)c1ccc2ccoc2c1 + O=[NH+][O-]
Broken: C-N in O=C(O)c1ccc2cc([N+](=O)[O-])oc2c1 307.8, H-H in hydrogen ([H][H]) 435.4
Formed: C-H in O=C(O)c1ccc2ccoc2c1 500.3, N-H in O=[NH+][O-] 294.5
ΔH = 743.2 - 794.8 = -51.6 kJ/mol

O=Cc1cc2ccc(C3CC3)cc2o1 + hydrogen bromide (Br) → Brc1cc2ccc(C3CC3)cc2o1 + formaldehyde (C=O)
Broken: C-C in O=Cc1cc2ccc(C3CC3)cc2o1 442.0, Br-H in hydrogen bromide (Br) 364.7
Formed: C-Br in Brc1cc2ccc(C3CC3)cc2o1 360.3, C-H in formaldehyde (C=O) 368.5
ΔH = 806.7 - 728.8 = 77.9 kJ/mol

O=Cc1cc2ccc(Cl)cc2o1 + ammonia (N) → Nc1ccc2cc(C=O)oc2c1 + hydrogen chloride (Cl)
Broken: C-Cl in O=Cc1cc2ccc(Cl)cc2o1 403.8, N-H in ammonia (N) 448.6
Formed: C-N in Nc1ccc2cc(C=O)oc2c1 438.4, Cl-H in hydrogen chloride (Cl) 431.1
ΔH = 852.4 - 869.5 = -17.1 kJ/mol

O=Cc1ccc2cc(C(F)(F)F)oc2c1 + hydrogen peroxide (OO) → water (O) + O=C(O)c1ccc2cc(C(F)(F)F)oc2c1
Broken: H-C in O=Cc1ccc2cc(C(F)(F)F)oc2c1 381.5, O-O in hydrogen peroxide (OO) 209.5
Formed: H-O in water (O) 496.4, C-O in O=C(O)c1ccc2cc(C(F)(F)F)oc2c1 459.3
ΔH = 591.0 - 955.7 = -364.7 kJ/mol